A relaxed molecule: computed positions (Å); atoms in no particular order

H1: at (-3.481, -2.744, 1.457)
H2: at (-3.706, -1.585, 0.130)
H3: at (2.643, -0.837, -1.483)
C4: at (0.513, 0.581, -0.623)
N5: at (-1.369, -0.599, 0.311)
H6: at (-1.930, -0.407, -0.500)
C7: at (-1.921, -1.313, 1.347)
H8: at (-0.038, 0.864, -1.513)
H9: at (-3.978, -1.095, 1.809)
C10: at (1.935, 1.047, -0.555)
C11: at (2.792, 0.256, -1.524)
H12: at (2.331, 0.764, 0.434)
N13: at (2.041, 2.457, -0.861)
O14: at (-1.295, -1.586, 2.350)
C15: at (-3.362, -1.709, 1.154)
H16: at (1.868, 3.025, -0.044)
H17: at (0.460, -0.407, 1.257)
C18: at (-0.058, -0.133, 0.349)
O19: at (3.594, 0.756, -2.271)
H20: at (2.961, 2.665, -1.226)

SMILES: CC(=O)N/C=C/[C@H](N)C=O